Reaction energies, computed (isolated molecules, 298.15 K, from a machine-learned potential, ±3 kJ/mol):

reaction: ΔH (kJ/mol) | Gibbs energy of reaction (kJ/mol)
CN(C)C(O)C=Cc1ccc(N)cc1 + hydrogen, [H][H] ⇌ CN(C)C(O)CCc1ccc(N)cc1: -111.9 | -74.4
CN(C)C(O)C=Cc1ccc(N)cc1 + nitric acid, O[N+](=O)[O-] ⇌ CN(C)C(O)C=Cc1ccc(N)cc1[N+](=O)[O-] + water, O: -116.7 | -108.7
CN(C)C(O)C=Cc1ccc(N)cc1 + water, O ⇌ CN(C)C(O)C(O)Cc1ccc(N)cc1: -43.7 | 6.8
CN(C)C(O)C=Cc1ccc(N)cc1 + water, O ⇌ CN(C)C(O)CC(O)c1ccc(N)cc1: -40.5 | 9.8
C=Cc1cccc(NC(=O)CC(C)=O)c1 + bromine, BrBr ⇌ CC(=O)CC(=O)Nc1cccc(C(Br)CBr)c1: -110.2 | -59.5
C=Cc1cccc(NC(=O)CC(C)=O)c1 + 1,3-butadiene, C=CC=C ⇌ CC(=O)CC(=O)Nc1cccc(C2CC=CCC2)c1: -156.1 | -92.9
C=Cc1cccc(NC(=O)CC(C)=O)c1 + hydrogen, [H][H] ⇌ C=Cc1cccc(NC(=O)CC(C)O)c1: -62.6 | -23.9
C=Cc1cccc(NC(=O)CC(C)=O)c1 + methane, C ⇌ C=Cc1cccc(NC=O)c1 + 2-butanone, CCC(C)=O: 39.1 | 25.8